Heats of reaction, computed (gas phase, 298.15 K, from a machine-learned potential, ±3 kJ/mol):

reaction: ΔH (kJ/mol), ΔG (kJ/mol)
Cc1ncc(C(C)C)cn1 + ClCl → CC(C)c1cnc(CCl)nc1 + Cl: -106.9, -102.8
Cc1ncc(C(C)C)cn1 + ClCl → Cc1ncc(C(C)C)c(Cl)n1 + Cl: -131.2, -127.5
Cc1ncc(C(C)C)cn1 + O[N+](=O)[O-] → Cc1ncc(C(C)C)c([N+](=O)[O-])n1 + O: -111.1, -105.6
Cc1ncc(C(C)C)cn1 + C → CCC + Cc1cnc(C)nc1: 15.7, 5.6
Cc1ncc(C(C)C)cn1 + ClCl → Cc1ncc(C(C)(C)Cl)cn1 + Cl: -127.8, -122.9